# Computed reaction enthalpies from bond strengths (gas phase, 298.15 K, bond dissociation enthalpies in kcal/mol, ±0.6 kcal/mol)

CC(=O)c1c[nH]c2cc(C#N)ccc12 + Cl -> CC(=O)c1c(Cl)[nH]c2cc(C#N)ccc12 + [H][H]
Broken: C-H in CC(=O)c1c[nH]c2cc(C#N)ccc12 119.1, Cl-H in Cl 103.0
Formed: C-Cl in CC(=O)c1c(Cl)[nH]c2cc(C#N)ccc12 99.8, H-H in [H][H] 104.1
ΔH = 222.1 - 203.9 = 18.2 kcal/mol